Computed conformers (gas phase, atoms numbered as in the SMILES, hydrogens last, ±0.4 kJ/mol)

**N[C@H]1CCC[C@H]1C(F)(F)F**

conformer,shape,relative energy (kJ/mol)
1,H11-N1-C2-C3 -177°; C5-C6-C7-F8 -64°,0.0
2,H11-N1-C2-C3 -179°; C5-C6-C7-F8 -54°,5.7
3,H11-N1-C2-C3 -58°; C5-C6-C7-F8 -69°,9.2

**COc1cc(C(=O)O)c2nnsc2c1[Si](C)(C)C**

conformer,shape,relative energy (kJ/mol)
1,C1-O2-C3-C4 -1°; C4-C5-C6-O7 0°; C5-C6-O8-H23 0°; C13-C14-Si15-C16 1°; hydrogen bond O8-H···N10 1.84 Å,0.0
2,C1-O2-C3-C4 0°; C4-C5-C6-O7 0°; C5-C6-O8-H23 0°; C13-C14-Si15-C16 -180°; hydrogen bond O8-H···N10 1.84 Å,6.6
3,C1-O2-C3-C4 0°; C4-C5-C6-O7 0°; C5-C6-O8-H23 -1°; C13-C14-Si15-C16 -54°; hydrogen bond O8-H···N10 1.84 Å,6.8
4,C1-O2-C3-C4 0°; C4-C5-C6-O7 -13°; C5-C6-O8-H23 -180°; C13-C14-Si15-C16 0°,19.4